Calculated reaction enthalpies from bond strengths (isolated molecules, 298.15 K, bond dissociation enthalpies in kJ/mol, ±1.9 kJ/mol)

COc1ccon1 + hydrogen sulfide (S) -> methanethiol (CS) + Oc1ccon1: ΔH -23.0 kJ/mol
  broken: C-O in COc1ccon1 299.1, S-H in hydrogen sulfide (S) 380.5
  formed: C-S in methanethiol (CS) 311.1, O-H in Oc1ccon1 391.5